Conformers, computed (isolated molecules, atoms numbered as in the SMILES, hydrogens last, from a machine-learned potential, ±0.4 kJ/mol)

C=C[C@@H]1CO[C@@H](C#N)C1:

conformer: shape, relative energy (kJ/mol)
- 1: C1-C2-C3-C4 -122°, 0.0
- 2: C1-C2-C3-C4 123°, 4.4
- 3: C1-C2-C3-C4 -7°, 5.5
- 4: C1-C2-C3-C4 11°, 5.6

CP(C)C[C@@](N)(O)[N+](=O)[O-]:

- 1: C1-P2-C4-C5 163°; P2-C4-C5-N6 -177°; C4-C5-N6-H19 174°; C4-C5-O7-H21 57°; C4-C5-N8-O9 -97°, 0.0
- 2: C1-P2-C4-C5 168°; P2-C4-C5-N6 -62°; C4-C5-N6-H19 -63°; C4-C5-O7-H21 -178°; C4-C5-N8-O9 59°, 4.8
- 3: C1-P2-C4-C5 89°; P2-C4-C5-N6 -64°; C4-C5-N6-H19 176°; C4-C5-O7-H21 76°; C4-C5-N8-O9 86°; hydrogen bond O7-H···O10 2.06 Å, 5.6
- 4: C1-P2-C4-C5 84°; P2-C4-C5-N6 53°; C4-C5-N6-H19 -156°; C4-C5-O7-H21 -113°; C4-C5-N8-O9 -48°, 9.4
- 5: C1-P2-C4-C5 -165°; P2-C4-C5-N6 -70°; C4-C5-N6-H19 -62°; C4-C5-O7-H21 -44°; C4-C5-N8-O9 121°, 9.5